# Reaction enthalpies from bond strengths, calculated (gas phase, 298.15 K, bond dissociation enthalpies in kJ/mol, from a machine-learned potential, ±2 kJ/mol)

OCCc1cccs1 + O -> OCCO + c1ccsc1
Broken: C-C in OCCc1cccs1 457.8, O-H in O 496.4
Formed: C-O in OCCO 400.5, C-H in c1ccsc1 493.2
ΔH = 954.2 - 893.7 = 60.5 kJ/mol

CC=[N+]=[N-] + N -> CN + C=[N+]=[N-]
Broken: C-C in CC=[N+]=[N-] 360.4, N-H in N 448.6
Formed: C-N in CN 352.4, C-H in C=[N+]=[N-] 411.5
ΔH = 809.0 - 763.9 = 45.1 kJ/mol

O=[N+]([O-])OCc1ccncc1 + N -> N[N+](=O)[O-] + OCc1ccncc1
Broken: N-O in O=[N+]([O-])OCc1ccncc1 169.8, N-H in N 448.6
Formed: N-N in N[N+](=O)[O-] 215.4, O-H in OCc1ccncc1 440.0
ΔH = 618.4 - 655.4 = -37.0 kJ/mol

Cc1ccc(N=CC=CS(C)(=O)=O)cc1 + OO -> Cc1ccc(N=CC=CO)cc1 + CS(=O)(=O)O
Broken: C-S in Cc1ccc(N=CC=CS(C)(=O)=O)cc1 338.9, O-O in OO 209.5
Formed: C-O in Cc1ccc(N=CC=CO)cc1 500.4, S-O in CS(=O)(=O)O 378.3
ΔH = 548.4 - 878.7 = -330.3 kJ/mol